# Enthalpies of homolysis of C=Cc1cnncn1 (computed, isolated molecules, 298.15 K, ±0.5 kcal/mol)

bond,radicals formed,enthalpy of homolysis (kcal/mol)
C-H,[CH]=Cc1cnncn1 + [H],111.6
C-C,[CH]=C + [c]1cnncn1,111.3
C-H,C=Cc1cnn[c]n1 + [H],109.8
C-H,C=Cc1[c]nncn1 + [H],107.5
C-H,C=[C]c1cnncn1 + [H],105.8